Torsional energies (calculated, isolated molecules, the rest relaxed at each angle, atoms numbered as in the SMILES, hydrogens last, ±0.1 kcal/mol)

CC(C)CN=C=O

C1-C2-C4-N5 angle (degrees): relative energy (kcal/mol)
-120: 4.2
-60: 0.0
0: 5.2
60: 0.0
120: 4.2
180: 0.0

FC(F)c1cc(C2CCC2)on1

F1-C2-C4-C5 angle (degrees): relative energy (kcal/mol)
-120: 1.8
-60: 0.0
0: 1.7
60: 0.0
120: 1.8
180: 2.9

C=CCSC#N

C1-C2-C3-S4 angle (degrees): relative energy (kcal/mol)
-120: 0.1
-60: 1.5
0: 1.1
60: 1.5
120: 0.1
180: 3.1

O=C1NC[C@@H]1c1cccs1

C4-C5-C6-C7 angle (degrees): relative energy (kcal/mol)
-120: 0.1
-60: 0.8
0: 1.3
60: 1.4
120: 0.6
180: 1.1

FC(F)(F)C1=NCCO1

F1-C2-C5-N6 angle (degrees): relative energy (kcal/mol)
-120: 0.0
-60: 1.3
0: 0.0
60: 1.3
120: 0.0
180: 1.3